## Computed bonds broken and formed (gas phase, 298.15 K, bond dissociation enthalpies in kJ/mol, ±2 kJ/mol)

acetophenone (CC(=O)c1ccccc1) + chlorine (ClCl) → hydrogen chloride (Cl) + CC(=O)c1ccccc1Cl; broken H-C in acetophenone (CC(=O)c1ccccc1) 467.7, Cl-Cl in chlorine (ClCl) 242.0; formed H-Cl in hydrogen chloride (Cl) 431.1, C-Cl in CC(=O)c1ccccc1Cl 384.1; ΔH 709.7 - 815.2 = -105.5 kJ/mol

methylsulfinylbenzene (CS(=O)c1ccccc1) + chlorine (ClCl) → CS(=O)c1cccc(Cl)c1 + hydrogen chloride (Cl); broken C-H in methylsulfinylbenzene (CS(=O)c1ccccc1) 471.4, Cl-Cl in chlorine (ClCl) 242.0; formed C-Cl in CS(=O)c1cccc(Cl)c1 403.1, H-Cl in hydrogen chloride (Cl) 431.1; ΔH 713.4 - 834.2 = -120.8 kJ/mol

methylthiobenzene (CSc1ccccc1) + chlorine (ClCl) → hydrogen chloride (Cl) + CSc1ccc(Cl)cc1; broken H-C in methylthiobenzene (CSc1ccccc1) 470.5, Cl-Cl in chlorine (ClCl) 242.0; formed H-Cl in hydrogen chloride (Cl) 431.1, C-Cl in CSc1ccc(Cl)cc1 403.8; ΔH 712.5 - 834.9 = -122.4 kJ/mol